## Conformers (computed, isolated molecules, atoms numbered as in the SMILES, hydrogens last, ±0.004 eV)

### CC(=O)NC/C=C\CF

conformer: shape, ΔE (eV)
1: C1-C2-N4-C5 -174°; C2-N4-C5-C6 78°; N4-C5-C6-C7 -104°; C6-C7-C8-F9 -131°, 0.000
2: C1-C2-N4-C5 173°; C2-N4-C5-C6 -83°; N4-C5-C6-C7 -94°; C6-C7-C8-F9 55°, 0.025
3: C1-C2-N4-C5 175°; C2-N4-C5-C6 -90°; N4-C5-C6-C7 -125°; C6-C7-C8-F9 124°, 0.037

### CC(=O)NC/C=C/CN(C)C

1: C1-C2-N4-C5 -174°; C2-N4-C5-C6 87°; N4-C5-C6-C7 120°; C6-C7-C8-N9 -125°; C7-C8-N9-C10 -171°, 0.000
2: C1-C2-N4-C5 179°; C2-N4-C5-C6 -123°; N4-C5-C6-C7 -118°; C6-C7-C8-N9 124°; C7-C8-N9-C10 -68°, 0.001
3: C1-C2-N4-C5 -178°; C2-N4-C5-C6 -130°; N4-C5-C6-C7 -120°; C6-C7-C8-N9 -128°; C7-C8-N9-C10 69°, 0.003
4: C1-C2-N4-C5 177°; C2-N4-C5-C6 -100°; N4-C5-C6-C7 7°; C6-C7-C8-N9 126°; C7-C8-N9-C10 170°, 0.015
5: C1-C2-N4-C5 175°; C2-N4-C5-C6 -112°; N4-C5-C6-C7 -119°; C6-C7-C8-N9 -14°; C7-C8-N9-C10 -76°, 0.044

### CC(=O)NC/C=C/CNC(C)=O

1: C1-C2-N4-C5 176°; C2-N4-C5-C6 -85°; N4-C5-C6-C7 -120°; C6-C7-C8-N9 120°; C7-C8-N9-C10 85°, 0.000
2: C1-C2-N4-C5 -174°; C2-N4-C5-C6 85°; N4-C5-C6-C7 121°; C6-C7-C8-N9 -120°; C7-C8-N9-C10 -84°, 0.000
3: C1-C2-N4-C5 174°; C2-N4-C5-C6 -81°; N4-C5-C6-C7 -123°; C6-C7-C8-N9 3°; C7-C8-N9-C10 -92°, 0.002
4: C1-C2-N4-C5 179°; C2-N4-C5-C6 -84°; N4-C5-C6-C7 1°; C6-C7-C8-N9 -115°; C7-C8-N9-C10 -145°, 0.005
5: C1-C2-N4-C5 177°; C2-N4-C5-C6 -84°; N4-C5-C6-C7 -123°; C6-C7-C8-N9 -122°; C7-C8-N9-C10 -82°, 0.013

### CC(=O)NC/C=C\CN[N+](=O)[O-]

1: C1-C2-N4-C5 175°; C2-N4-C5-C6 -80°; N4-C5-C6-C7 108°; C6-C7-C8-N9 -102°; C7-C8-N9-N10 -62°; hydrogen bond N9-H···O3 1.97 Å, 0.000
2: C1-C2-N4-C5 -176°; C2-N4-C5-C6 76°; N4-C5-C6-C7 -111°; C6-C7-C8-N9 105°; C7-C8-N9-N10 168°; hydrogen bond N9-H···O3 1.98 Å, 0.052
3: C1-C2-N4-C5 -177°; C2-N4-C5-C6 83°; N4-C5-C6-C7 -103°; C6-C7-C8-N9 -10°; C7-C8-N9-N10 -71°; hydrogen bond N9-H···O3 1.89 Å, 0.072
4: C1-C2-N4-C5 174°; C2-N4-C5-C6 -81°; N4-C5-C6-C7 -112°; C6-C7-C8-N9 108°; C7-C8-N9-N10 -65°; hydrogen bond N4-H···O11 2.26 Å, 0.105